**Reaction enthalpies from bond strengths, calculated (isolated molecules, 298.15 K, bond dissociation enthalpies in kcal/mol, ±0.5 kcal/mol)**

O=C(CF)OCO + Br -> O=C(CF)OCBr + O; broken C-O in O=C(CF)OCO 100.9, Br-H in Br 87.2; formed C-Br in O=C(CF)OCBr 67.5, O-H in O 118.6; ΔH 188.1 - 186.1 = 2.0 kcal/mol

O=C(CO)OCBr + N -> NCO + O=COCBr; broken C-C in O=C(CO)OCBr 91.4, N-H in N 107.2; formed C-N in NCO 88.1, C-H in O=COCBr 97.9; ΔH 198.6 - 186.0 = 12.6 kcal/mol

O=C(CO)OCC(F)F + ClCl -> Cl + O=C(OCC(F)F)C(O)Cl; broken H-C in O=C(CO)OCC(F)F 84.2, Cl-Cl in ClCl 57.8; formed H-Cl in Cl 103.0, C-Cl in O=C(OCC(F)F)C(O)Cl 68.5; ΔH 142.0 - 171.5 = -29.5 kcal/mol

O=C(CO)OCCO + Br -> OCBr + COC(=O)CO; broken C-C in O=C(CO)OCCO 87.5, Br-H in Br 87.2; formed C-Br in OCBr 68.7, C-H in COC(=O)CO 100.0; ΔH 174.7 - 168.7 = 6.0 kcal/mol

O=C(CO)OCCl + F -> O=C(OCCl)C(O)F + [H][H]; broken C-H in O=C(CO)OCCl 84.1, F-H in F 136.3; formed C-F in O=C(OCCl)C(O)F 101.1, H-H in [H][H] 104.1; ΔH 220.4 - 205.2 = 15.2 kcal/mol

O=C(CO)OCS + [H][H] -> O=C(O)CO + CS; broken O-C in O=C(CO)OCS 86.0, H-H in [H][H] 104.1; formed O-H in O=C(O)CO 112.6, C-H in CS 94.8; ΔH 190.1 - 207.4 = -17.3 kcal/mol

O=C(COO)OCCl + [H][H] -> OCCl + O=CCOO; broken O-C in O=C(COO)OCCl 94.9, H-H in [H][H] 104.1; formed O-H in OCCl 105.2, C-H in O=CCOO 89.6; ΔH 199.0 - 194.8 = 4.2 kcal/mol

O=C(CS)OCBr + Cl -> O=C(Cl)CS + OCBr; broken C-O in O=C(CS)OCBr 95.3, Cl-H in Cl 103.0; formed C-Cl in O=C(Cl)CS 82.9, O-H in OCBr 105.0; ΔH 198.3 - 187.9 = 10.4 kcal/mol

O=C(CS)OCCl + Br -> O=C(CS)OCBr + Cl; broken C-Cl in O=C(CS)OCCl 82.3, Br-H in Br 87.2; formed C-Br in O=C(CS)OCBr 67.9, Cl-H in Cl 103.0; ΔH 169.5 - 170.9 = -1.4 kcal/mol

O=C(CS)OCF + Cl -> O=C(CCl)OCF + S; broken C-S in O=C(CS)OCF 68.6, Cl-H in Cl 103.0; formed C-Cl in O=C(CCl)OCF 75.7, S-H in S 90.9; ΔH 171.6 - 166.6 = 5.0 kcal/mol